## Computed bond strengths of C=CC=CC(=O)CCO (isolated molecules, 298.15 K, machine-learned potential, ±2 kJ/mol)

| bond | radicals formed | bond dissociation enthalpy (kJ/mol) |
| --- | --- | --- |
| C-C | vinyl radical ([CH]=C) + [CH]=CC(=O)CCO | 489.5 |
| C-C | [CH]=CC=C + O=[C]CCO | 413.4 |
| C-C | C=CC=C[C]=O + [CH2]CO | 360.2 |
| C-C | [CH2]C(=O)C=CC=C + [CH2]O | 347.5 |
| C-O | [CH2]CC(=O)C=CC=C + hydroxyl radical ([OH]) | 402.9 |
| C-H | [CH]=CC=CC(=O)CCO + hydrogen atom ([H]) | 468.5 |
| C-H | C=[C]C=CC(=O)CCO + hydrogen atom ([H]) | 407.4 |
| C-H | C=C[C]=CC(=O)CCO + hydrogen atom ([H]) | 424.4 |
| C-H | C=CC=[C]C(=O)CCO + hydrogen atom ([H]) | 468.3 |
| C-H | C=CC=CC(=O)[CH]CO + hydrogen atom ([H]) | 390.0 |
| C-H | C=CC=CC(=O)C[CH]O + hydrogen atom ([H]) | 404.4 |
| O-H | C=CC=CC(=O)CC[O] + hydrogen atom ([H]) | 450.1 |